# Heats of reaction, calculated (isolated molecules, 298.15 K, from a machine-learned potential, ±0.6 kcal/mol)

{"reaction": "Nc1ocnc1C(=O)O + O[N+](=O)[O-] = Nc1oc([N+](=O)[O-])nc1C(=O)O + O", "type": "nitration of the aromatic ring with nitric acid", "heat_of_reaction_kcal_per_mol": -19.2}
{"reaction": "Nc1ocnc1C(=O)O + CN = CNC(=O)c1ncoc1N + O", "type": "condensation of the acid with methylamine", "heat_of_reaction_kcal_per_mol": -10.2}
{"reaction": "Nc1ocnc1C(=O)O = Nc1cnco1 + O=C=O", "type": "loss of carbon dioxide", "heat_of_reaction_kcal_per_mol": 1.6}
{"reaction": "Nc1ocnc1C(=O)O + ClCl = Nc1oc(Cl)nc1C(=O)O + Cl", "type": "chlorination of the aromatic ring", "heat_of_reaction_kcal_per_mol": -24.9}
{"reaction": "Nc1ocnc1C(=O)O + CO = COC(=O)c1ncoc1N + O", "type": "esterification with methanol", "heat_of_reaction_kcal_per_mol": -4.3}
{"reaction": "CC(=O)NC1=NOCC1 + C = CC + O=CNC1=NOCC1", "type": "exchange of groups with methane", "heat_of_reaction_kcal_per_mol": 10.2}
{"reaction": "CC(=O)NC1=NOCC1 + ClCl = CC(=O)NC1=NOC(Cl)C1 + Cl", "type": "chlorination of a saturated carbon", "heat_of_reaction_kcal_per_mol": -32.9}
{"reaction": "CC(=O)NC1=NOCC1 + O = CC(=O)O + NC1=NOCC1", "type": "hydrolysis of the C(=O)-N bond", "heat_of_reaction_kcal_per_mol": 1.0}
{"reaction": "CC(=O)NC1=NOCC1 + ClCl = CC(=O)NC1=NOCC1Cl + Cl", "type": "chlorination of a saturated carbon", "heat_of_reaction_kcal_per_mol": -27.6}
{"reaction": "CC(=O)NC1=NOCC1 + [H][H] = CC(=O)NC1CCON1", "type": "hydrogenation of the C=N bond", "heat_of_reaction_kcal_per_mol": -12.3}
{"reaction": "CSC=CP + BrBr = CSC(Br)C(P)Br", "type": "addition of bromine to the C=C bond", "heat_of_reaction_kcal_per_mol": -23.3}
{"reaction": "CSC=CP + OO = CS(=O)C=CP + O", "type": "oxidation of the sulfur atom with hydrogen peroxide", "heat_of_reaction_kcal_per_mol": -50.0}
{"reaction": "CSC=CP + ClCl = PC=CSCCl + Cl", "type": "chlorination of a saturated carbon", "heat_of_reaction_kcal_per_mol": -26.1}
{"reaction": "CSC=CP + O = CSCC(O)P", "type": "addition of water to the C=C bond", "heat_of_reaction_kcal_per_mol": -7.7}
{"reaction": "CSC=CP + [H][H] = CSCCP", "type": "hydrogenation of the C=C bond", "heat_of_reaction_kcal_per_mol": -27.5}
{"reaction": "CSC=CP + Br = CSCC(P)Br", "type": "addition of hydrogen bromide to the C=C bond", "heat_of_reaction_kcal_per_mol": -13.6}
{"reaction": "CSC=CP + Cl = CSCC(P)Cl", "type": "addition of hydrogen chloride to the C=C bond", "heat_of_reaction_kcal_per_mol": -11.4}
{"reaction": "CSC=CP + C=CC=C = CSC1CC=CCC1P", "type": "Diels-Alder reaction with 1,3-butadiene", "heat_of_reaction_kcal_per_mol": -37.6}
{"reaction": "CCC(N)CC(=O)OC + ClCl = COC(=O)CC(N)CCCl + Cl", "type": "chlorination of a saturated carbon", "heat_of_reaction_kcal_per_mol": -28.0}
{"reaction": "CCC(N)CC(=O)OC + C = CCC(C)N + COC(C)=O", "type": "exchange of groups with methane", "heat_of_reaction_kcal_per_mol": 3.7}
{"reaction": "CCC(N)CC(=O)OC + ClCl = CCC(N)C(Cl)C(=O)OC + Cl", "type": "chlorination of a saturated carbon", "heat_of_reaction_kcal_per_mol": -25.5}
{"reaction": "CCC(N)CC(=O)OC + O = CCC(N)CC(=O)O + CO", "type": "hydrolysis of the C(=O)-O bond", "heat_of_reaction_kcal_per_mol": 4.8}
{"reaction": "CCCOC(=O)CCl + ClCl = CCC(Cl)OC(=O)CCl + Cl", "type": "chlorination of a saturated carbon", "heat_of_reaction_kcal_per_mol": -30.6}
{"reaction": "CCCOC(=O)CCl + O = CCCO + O=C(O)CCl", "type": "hydrolysis of the C(=O)-O bond", "heat_of_reaction_kcal_per_mol": 5.2}
{"reaction": "CCCOC(=O)CCl + ClCl = O=C(CCl)OCCCCl + Cl", "type": "chlorination of a saturated carbon", "heat_of_reaction_kcal_per_mol": -28.7}
{"reaction": "CCCOC(=O)CCl + O = CCCOC(=O)CO + Cl", "type": "exchange of chlorine for hydroxyl", "heat_of_reaction_kcal_per_mol": 0.8}
{"reaction": "CCCOC(=O)CCl + C = CCCOC(C)=O + CCl", "type": "exchange of groups with methane", "heat_of_reaction_kcal_per_mol": -1.1}
{"reaction": "C1CNCCSC1 + OO = O=S1CCCNCC1 + O", "type": "oxidation of the sulfur atom with hydrogen peroxide", "heat_of_reaction_kcal_per_mol": -53.7}
{"reaction": "C1CNCCSC1 + ClCl = ClC1CNCCCS1 + Cl", "type": "chlorination of a saturated carbon", "heat_of_reaction_kcal_per_mol": -31.0}
{"reaction": "C1CNCCSC1 + ClCl = ClC1CNCCSC1 + Cl", "type": "chlorination of a saturated carbon", "heat_of_reaction_kcal_per_mol": -33.7}
{"reaction": "CC(C[N+](=O)[O-])OO + CSC = CC(O)C[N+](=O)[O-] + CS(C)=O", "type": "oxidation of dimethyl sulfide by the hydroperoxide", "heat_of_reaction_kcal_per_mol": -46.0}
{"reaction": "CC(C[N+](=O)[O-])OO + ClCl = CC(Cl)(C[N+](=O)[O-])OO + Cl", "type": "chlorination of a saturated carbon", "heat_of_reaction_kcal_per_mol": -31.1}
{"reaction": "CC(C[N+](=O)[O-])OO = CC(=O)C[N+](=O)[O-] + O", "type": "loss of water from the hydroperoxide", "heat_of_reaction_kcal_per_mol": -57.5}
{"reaction": "CC(C[N+](=O)[O-])OO + [H][H] = CC(O)C[N+](=O)[O-] + O", "type": "reduction of the hydroperoxide with hydrogen", "heat_of_reaction_kcal_per_mol": -76.5}
{"reaction": "CC(C[N+](=O)[O-])OO + ClCl = CC(OO)C(Cl)[N+](=O)[O-] + Cl", "type": "chlorination of a saturated carbon", "heat_of_reaction_kcal_per_mol": -22.3}
{"reaction": "CC(C[N+](=O)[O-])OO + 3 [H][H] = CC(CN)OO + 2 O", "type": "reduction of the nitro group with hydrogen", "heat_of_reaction_kcal_per_mol": -104.5}
{"reaction": "CC(C[N+](=O)[O-])OO + C = CC + O=[N+]([O-])CCOO", "type": "exchange of groups with methane", "heat_of_reaction_kcal_per_mol": 7.1}
{"reaction": "CC(C[N+](=O)[O-])OO + C = CCOO + CC[N+](=O)[O-]", "type": "exchange of groups with methane", "heat_of_reaction_kcal_per_mol": 6.3}
{"reaction": "C=Cc1c[nH]c(N)n1 + [H][H] = CCc1c[nH]c(N)n1", "type": "hydrogenation of the C=C bond", "heat_of_reaction_kcal_per_mol": -27.2}
{"reaction": "C=Cc1c[nH]c(N)n1 + O[N+](=O)[O-] = C=Cc1nc(N)[nH]c1[N+](=O)[O-] + O", "type": "nitration of the aromatic ring with nitric acid", "heat_of_reaction_kcal_per_mol": -30.9}
{"reaction": "C=Cc1c[nH]c(N)n1 + Cl = Nc1nc(CCCl)c[nH]1", "type": "addition of hydrogen chloride to the C=C bond", "heat_of_reaction_kcal_per_mol": -12.5}
{"reaction": "C=Cc1c[nH]c(N)n1 + Cl = CC(Cl)c1c[nH]c(N)n1", "type": "addition of hydrogen chloride to the C=C bond", "heat_of_reaction_kcal_per_mol": -13.9}
{"reaction": "C=Cc1c[nH]c(N)n1 + Br = CC(Br)c1c[nH]c(N)n1", "type": "addition of hydrogen bromide to the C=C bond", "heat_of_reaction_kcal_per_mol": -15.9}
{"reaction": "C=Cc1c[nH]c(N)n1 + C=CC=C = Nc1nc(C2CC=CCC2)c[nH]1", "type": "Diels-Alder reaction with 1,3-butadiene", "heat_of_reaction_kcal_per_mol": -36.8}
{"reaction": "C=Cc1c[nH]c(N)n1 + O = Nc1nc(CCO)c[nH]1", "type": "addition of water to the C=C bond", "heat_of_reaction_kcal_per_mol": -8.8}
{"reaction": "C=Cc1c[nH]c(N)n1 + C = C=C + Cc1c[nH]c(N)n1", "type": "exchange of groups with methane", "heat_of_reaction_kcal_per_mol": 7.8}